# Calculated heats of reaction (isolated molecules, 298.15 K, ±0.03 to 0.06 eV)

reaction: type | reaction enthalpy (eV) | Gibbs energy of reaction (eV)
CN(C)c1c(C(=O)n2ccnn2)ccc2c1CCCC2C#N + ClCl → CN(C)c1c2c(cc(Cl)c1C(=O)n1ccnn1)C(C#N)CCC2 + Cl: chlorination of the aromatic ring | -1.213 | -1.187
CN(C)c1c(C(=O)n2ccnn2)ccc2c1CCCC2C#N + ClCl → CN(C)c1c(C(=O)n2ccnn2)ccc2c1CCCC2(Cl)C#N + Cl: chlorination of a saturated carbon | -1.143 | -1.096
CN(C)c1c(C(=O)n2ccnn2)ccc2c1CCCC2C#N + O[N+](=O)[O-] → CN(C)c1c(C(=O)n2cc([N+](=O)[O-])nn2)ccc2c1CCCC2C#N + O: nitration of the aromatic ring with nitric acid | -0.980 | -0.899
CN(C)c1c(C(=O)n2ccnn2)ccc2c1CCCC2C#N + O → CN(C)c1c(C(O)(O)n2ccnn2)ccc2c1CCCC2C#N: hydration of the carbonyl group | -0.125 | 0.418
CN(C)c1c(C(=O)n2ccnn2)ccc2c1CCCC2C#N + CO → COC(O)(c1ccc2c(c1N(C)C)CCCC2C#N)n1ccnn1: addition of methanol to the carbonyl group | -0.302 | 0.310
CN(C)c1c(C(=O)n2ccnn2)ccc2c1CCCC2C#N + CN → CN=C(c1ccc2c(c1N(C)C)CCCC2C#N)n1ccnn1 + O: imine formation with methylamine | -0.038 | 0.023
CN(C)c1c(C(=O)n2ccnn2)ccc2c1CCCC2C#N + NO → CN(C)c1c(C(=NO)n2ccnn2)ccc2c1CCCC2C#N + O: oxime formation | -0.227 | -0.149
CN(C)c1c(C(=O)n2ccnn2)ccc2c1CCCC2C#N + C → C#N + CC1CCCc2c1ccc(C(=O)n1ccnn1)c2N(C)C: exchange of groups with methane | 0.358 | 0.342
CN(CS)c1c[nH]c(C(=O)Nc2cc(C(F)F)ccc2C(F)F)c1 + ClCl → CN(CS)c1cc(C(=O)Nc2cc(C(F)F)ccc2C(F)F)[nH]c1Cl + Cl: chlorination of the aromatic ring | -1.047 | -0.992
CN(CS)c1c[nH]c(C(=O)Nc2cc(C(F)F)ccc2C(F)F)c1 + O[N+](=O)[O-] → CN(CS)c1c[nH]c(C(=O)Nc2cc(C(F)F)c([N+](=O)[O-])cc2C(F)F)c1 + O: nitration of the aromatic ring with nitric acid | -1.050 | -0.952
CN(CS)c1c[nH]c(C(=O)Nc2cc(C(F)F)ccc2C(F)F)c1 + C → Cc1ccc(C(F)F)cc1NC(=O)c1cc(N(C)CS)c[nH]1 + FCF: exchange of groups with methane | 0.261 | 0.168
CN(CS)c1c[nH]c(C(=O)Nc2cc(C(F)F)ccc2C(F)F)c1 + ClCl → CN(CS)c1c[nH]c(C(=O)Nc2cc(C(F)F)cc(Cl)c2C(F)F)c1 + Cl: chlorination of the aromatic ring | -1.156 | -1.122
CN(CS)c1c[nH]c(C(=O)Nc2cc(C(F)F)ccc2C(F)F)c1 + O[N+](=O)[O-] → CN(CS)c1c[nH]c(C(=O)Nc2cc(C(F)F)ccc2C(F)F)c1[N+](=O)[O-] + O: nitration of the aromatic ring with nitric acid | -0.991 | -0.880
CN(CS)c1c[nH]c(C(=O)Nc2cc(C(F)F)ccc2C(F)F)c1 + C → Cc1cc(N(C)CS)c[nH]1 + O=CNc1cc(C(F)F)ccc1C(F)F: exchange of groups with methane | 0.577 | 0.411
CN(CS)c1c[nH]c(C(=O)Nc2cc(C(F)F)ccc2C(F)F)c1 + ClCl → CN(CS)c1c[nH]c(C(=O)Nc2cc(C(F)(F)Cl)ccc2C(F)F)c1 + Cl: chlorination of a saturated carbon | -1.153 | -1.108
CN(CS)c1c[nH]c(C(=O)Nc2cc(C(F)F)ccc2C(F)F)c1 + O → CN(CS)c1c[nH]c(C(=O)O)c1 + Nc1cc(C(F)F)ccc1C(F)F: hydrolysis of the C(=O)-N bond | 0.053 | -0.047
NNCc1snc2c1COCC2NC(=O)c1nonc1NN + ClCl → NNc1nonc1C(=O)NC1COCc2c1nsc2C(Cl)NN + Cl: chlorination of a saturated carbon | -1.360 | -1.308
NNCc1snc2c1COCC2NC(=O)c1nonc1NN + ClCl → NNCc1snc2c1C(Cl)OCC2NC(=O)c1nonc1NN + Cl: chlorination of a saturated carbon | -1.461 | -1.419
NNCc1snc2c1COCC2NC(=O)c1nonc1NN + O → NNCc1snc2c1COCC2N + NNc1nonc1C(=O)O: hydrolysis of the C(=O)-N bond | 0.475 | 0.361
NNCc1snc2c1COCC2NC(=O)c1nonc1NN + C → Cc1nonc1NN + NNCc1snc2c1COCC2NC=O: exchange of groups with methane | 0.384 | 0.235
O=CCC(=O)Nc1cccc(Cl)c1 + O[N+](=O)[O-] → O=CCC(=O)Nc1ccc([N+](=O)[O-])c(Cl)c1 + O: nitration of the aromatic ring with nitric acid | -1.028 | -0.962
O=CCC(=O)Nc1cccc(Cl)c1 + ClCl → O=CCC(=O)Nc1cc(Cl)cc(Cl)c1 + Cl: chlorination of the aromatic ring | -1.238 | -1.214
O=CCC(=O)Nc1cccc(Cl)c1 + CO → COC(O)CC(=O)Nc1cccc(Cl)c1: addition of methanol to the carbonyl group | -0.611 | -0.018
O=CCC(=O)Nc1cccc(Cl)c1 + [H][H] → O=C(CCO)Nc1cccc(Cl)c1: hydrogenation of the C=O bond | -0.816 | -0.425
O=CCC(=O)Nc1cccc(Cl)c1 + OO → O=C(O)CC(=O)Nc1cccc(Cl)c1 + O: oxidation of the C(=O)-H group with hydrogen peroxide | -3.842 | -3.778
O=CCC(=O)Nc1cccc(Cl)c1 + O[N+](=O)[O-] → O=CCC(=O)Nc1cc(Cl)ccc1[N+](=O)[O-] + O: nitration of the aromatic ring with nitric acid | -1.176 | -1.105
O=CCC(=O)Nc1cccc(Cl)c1 + NO → O=C(CC=NO)Nc1cccc(Cl)c1 + O: oxime formation | -0.594 | -0.507
O=CCC(=O)Nc1cccc(Cl)c1 + C#N → N#CC(O)CC(=O)Nc1cccc(Cl)c1: addition of hydrogen cyanide to the carbonyl group | -0.606 | -0.091
CN(C)c1cscc1S + O[N+](=O)[O-] → CN(C)c1c(S)csc1[N+](=O)[O-] + O: nitration of the aromatic ring with nitric acid | -1.009 | -0.961
CN(C)c1cscc1S + O[N+](=O)[O-] → CN(C)c1csc([N+](=O)[O-])c1S + O: nitration of the aromatic ring with nitric acid | -1.166 | -1.095
CN(C)c1cscc1S + ClCl → CN(C)c1csc(Cl)c1S + Cl: chlorination of the aromatic ring | -1.118 | -1.098
CN(C)c1cscc1S + ClCl → CN(C)c1c(S)csc1Cl + Cl: chlorination of the aromatic ring | -1.026 | -1.027
CN(C)c1cscc1S + ClCl → CN(CCl)c1cscc1S + Cl: chlorination of a saturated carbon | -1.429 | -1.415
CCC1CCN(C(C)(C)C)C(=O)C1 + C → CC + CCC1CCN(C(C)C)C(=O)C1: exchange of groups with methane | 0.020 | -0.058
CCC1CCN(C(C)(C)C)C(=O)C1 + ClCl → CC(Cl)C1CCN(C(C)(C)C)C(=O)C1 + Cl: chlorination of a saturated carbon | -1.374 | -1.332
CCC1CCN(C(C)(C)C)C(=O)C1 + ClCl → CCC1CCN(C(C)(C)C)C(=O)C1Cl + Cl: chlorination of a saturated carbon | -1.225 | -1.182
CC(C)(C)C1CCCC(C#N)N1 + O → CC(C)(C)C1CCCC(C(N)=O)N1: addition of water to the C≡N bond | -0.840 | -0.346
CC(C)(C)C1CCCC(C#N)N1 + ClCl → CC(C)(C)C1CC(Cl)CC(C#N)N1 + Cl: chlorination of a saturated carbon | -1.349 | -1.326
CC(C)(C)C1CCCC(C#N)N1 + ClCl → CC(C)(C)C1CCC(Cl)C(C#N)N1 + Cl: chlorination of a saturated carbon | -1.286 | -1.261
CC(C)(C)C1CCCC(C#N)N1 + C → C#N + CC1CCCC(C(C)(C)C)N1: exchange of groups with methane | 0.341 | 0.325
COP(OC)OC[Si](C)(C)C + ClCl → COP(OCCl)OC[Si](C)(C)C + Cl: chlorination of a saturated carbon | -1.333 | -1.279
COP(OC)OC[Si](C)(C)C + ClCl → COP(OC)OC(Cl)[Si](C)(C)C + Cl: chlorination of a saturated carbon | -1.426 | -1.387